# Proton affinity by substituent (calculated, gas phase, 298.15 K, ±0.02 eV)

{"substituent": "trifluoromethyl", "molecule": "O=C1CC(C(F)(F)F)CN1", "product": "[OH+]=C1CC(C(F)(F)F)CN1", "proton_affinity_ev": 8.958}
{"substituent": "mercapto", "molecule": "O=C1CC(S)CN1", "product": "[OH+]=C1CC(S)CN1", "proton_affinity_ev": 9.120}
{"substituent": "hydroxy", "molecule": "O=C1CC(O)CN1", "product": "OC1CNC(=[OH+])C1", "proton_affinity_ev": 9.226}
{"substituent": "methylthio", "molecule": "CSC1CNC(=O)C1", "product": "CSC1CNC(=[OH+])C1", "proton_affinity_ev": 9.246}
{"substituent": "methoxycarbonyl", "molecule": "COC(=O)C1CNC(=O)C1", "product": "COC(=O)C1CNC(=[OH+])C1", "proton_affinity_ev": 9.265}
{"substituent": "methyl", "molecule": "CC1CNC(=O)C1", "product": "CC1CNC(=[OH+])C1", "proton_affinity_ev": 9.291}
{"substituent": "phenyl", "molecule": "O=C1CC(c2ccccc2)CN1", "product": "[OH+]=C1CC(c2ccccc2)CN1", "proton_affinity_ev": 9.319}
{"substituent": "ethyl", "molecule": "CCC1CNC(=O)C1", "product": "CCC1CNC(=[OH+])C1", "proton_affinity_ev": 9.323}